Calculated conformers (gas phase, atoms numbered as in the SMILES, hydrogens last, ±0.004 eV)

**COC(=O)[C@H]1CO[C@H](C2CC2)C1**

| conformer | shape | ΔE (eV) |
| --- | --- | --- |
| 1 | C1-O2-C3-O4 0°; O2-C3-C5-C6 107°; O7-C8-C9-C10 85° | 0.000 |
| 2 | C1-O2-C3-O4 1°; O2-C3-C5-C6 66°; O7-C8-C9-C10 -37° | 0.009 |
| 3 | C1-O2-C3-O4 0°; O2-C3-C5-C6 71°; O7-C8-C9-C10 33° | 0.033 |
| 4 | C1-O2-C3-O4 0°; O2-C3-C5-C6 -179°; O7-C8-C9-C10 35° | 0.049 |
| 5 | C1-O2-C3-O4 0°; O2-C3-C5-C6 -156°; O7-C8-C9-C10 32° | 0.056 |

**COC(=O)[C@H]1CO[C@@H](C2CC2)C1**

| conformer | shape | ΔE (eV) |
| --- | --- | --- |
| 1 | C1-O2-C3-O4 0°; O2-C3-C5-C6 122°; O7-C8-C9-C10 -33° | 0.000 |
| 2 | C1-O2-C3-O4 -1°; O2-C3-C5-C6 160°; O7-C8-C9-C10 -33° | 0.009 |
| 3 | C1-O2-C3-O4 -1°; O2-C3-C5-C6 -165°; O7-C8-C9-C10 -32° | 0.009 |
| 4 | C1-O2-C3-O4 1°; O2-C3-C5-C6 86°; O7-C8-C9-C10 -152° | 0.014 |
| 5 | C1-O2-C3-O4 0°; O2-C3-C5-C6 -64°; O7-C8-C9-C10 -31° | 0.036 |

**COc1cccc(OCO)c1**

| conformer | shape | ΔE (eV) |
| --- | --- | --- |
| 1 | C1-O2-C3-C4 180°; C6-C7-O8-C9 12°; C7-O8-C9-O10 -75°; O8-C9-O10-H20 -63° | 0.000 |
| 2 | C1-O2-C3-C4 -180°; C6-C7-O8-C9 -164°; C7-O8-C9-O10 -76°; O8-C9-O10-H20 -62° | 0.004 |
| 3 | C1-O2-C3-C4 0°; C6-C7-O8-C9 -13°; C7-O8-C9-O10 76°; O8-C9-O10-H20 62° | 0.011 |
| 4 | C1-O2-C3-C4 -1°; C6-C7-O8-C9 -174°; C7-O8-C9-O10 73°; O8-C9-O10-H20 -69° | 0.050 |

**CCO[C@H](Sc1cncnn1)c1ncnc(N(C)C)c1C(N)=O**

| conformer | shape | ΔE (eV) |
| --- | --- | --- |
| 1 | C1-C2-O3-C4 -178°; C2-O3-C4-S5 -157°; O3-C4-S5-C6 68°; C4-S5-C6-C7 -169°; O3-C4-C12-N13 -149° | 0.000 |
| 2 | C1-C2-O3-C4 -177°; C2-O3-C4-S5 -90°; O3-C4-S5-C6 -68°; C4-S5-C6-C7 -178°; O3-C4-C12-N13 172°; hydrogen bond N22-H···N11 2.27 Å | 0.018 |
| 3 | C1-C2-O3-C4 175°; C2-O3-C4-S5 -72°; O3-C4-S5-C6 -44°; C4-S5-C6-C7 -101°; O3-C4-C12-N13 41° | 0.135 |
| 4 | C1-C2-O3-C4 176°; C2-O3-C4-S5 -171°; O3-C4-S5-C6 82°; C4-S5-C6-C7 -22°; O3-C4-C12-N13 23° | 0.145 |
| 5 | C1-C2-O3-C4 179°; C2-O3-C4-S5 -158°; O3-C4-S5-C6 79°; C4-S5-C6-C7 -179°; O3-C4-C12-N13 15° | 0.150 |

**C#Cc1cccc(C(=O)NCC=C)c1**

| conformer | shape | ΔE (eV) |
| --- | --- | --- |
| 1 | C6-C7-C8-O9 21°; C7-C8-N10-C11 175°; C8-N10-C11-C12 -88°; N10-C11-C12-C13 -121° | 0.000 |
| 2 | C6-C7-C8-O9 -22°; C7-C8-N10-C11 -177°; C8-N10-C11-C12 -149°; N10-C11-C12-C13 -119° | 0.006 |
| 3 | C6-C7-C8-O9 -157°; C7-C8-N10-C11 174°; C8-N10-C11-C12 -87°; N10-C11-C12-C13 -121° | 0.013 |
| 4 | C6-C7-C8-O9 -22°; C7-C8-N10-C11 178°; C8-N10-C11-C12 -109°; N10-C11-C12-C13 6° | 0.015 |
| 5 | C6-C7-C8-O9 -155°; C7-C8-N10-C11 -179°; C8-N10-C11-C12 109°; N10-C11-C12-C13 -7° | 0.030 |

**O=S(=O)(c1cnccn1)[C@H]1CCN[C@H]2OCCCO[C@H]2O1**

| conformer | shape | ΔE (eV) |
| --- | --- | --- |
| 1 | O1-S2-C4-C5 9°; O1-S2-C10-C11 -64° | 0.000 |
| 2 | O1-S2-C4-C5 145°; O1-S2-C10-C11 50° | 0.006 |
| 3 | O1-S2-C4-C5 8°; O1-S2-C10-C11 -63° | 0.050 |
| 4 | O1-S2-C4-C5 135°; O1-S2-C10-C11 32° | 0.071 |
| 5 | O1-S2-C4-C5 6°; O1-S2-C10-C11 173° | 0.134 |